Conformers, computed (isolated molecules, atoms numbered as in the SMILES, hydrogens last, ±0.004 eV)

**C[C@@]12NCC[C@H]1CCC[C@H]2CSc1c[nH]nn1**

conformer	shape	relative energy (eV)
1	C9-C10-C11-S12 -75°; C10-C11-S12-C13 -72°; C11-S12-C13-C14 177°; C1 on C2 axial; N3 on C2 equatorial; C5 on C6 equatorial; C11 on C10 equatorial	0.000
2	C9-C10-C11-S12 -74°; C10-C11-S12-C13 -74°; C11-S12-C13-C14 120°; C1 on C2 axial; N3 on C2 equatorial; C5 on C6 equatorial; C11 on C10 equatorial	0.067
3	C9-C10-C11-S12 -63°; C10-C11-S12-C13 89°; C11-S12-C13-C14 -151°; C1 on C2 axial; N3 on C2 equatorial; C5 on C6 equatorial; C11 on C10 equatorial	0.076
4	C9-C10-C11-S12 -168°; C10-C11-S12-C13 -98°; C11-S12-C13-C14 124°; C1 on C2 axial; N3 on C2 equatorial; C5 on C6 equatorial; C11 on C10 equatorial	0.104
5	C9-C10-C11-S12 -71°; C10-C11-S12-C13 94°; C11-S12-C13-C14 86°; C1 on C2 axial; N3 on C2 equatorial; C5 on C6 equatorial; C11 on C10 equatorial	0.113

**C[C@@]12NCC[C@@H]1CO[C@@H](Cc1cncnn1)[C@@H]2C#N**

conformer	shape	relative energy (eV)
1	O8-C9-C10-C11 53°; C9-C10-C11-C12 -90°; C1 on C2 equatorial; N3 on C2 axial; C5 on C6 equatorial; C10 on C9 equatorial; C18 on C17 equatorial	0.000
2	O8-C9-C10-C11 -63°; C9-C10-C11-C12 84°; C1 on C2 equatorial; N3 on C2 axial; C5 on C6 equatorial; C10 on C9 equatorial; C18 on C17 equatorial	0.021
3	O8-C9-C10-C11 177°; C9-C10-C11-C12 73°; C1 on C2 equatorial; N3 on C2 axial; C5 on C6 equatorial; C10 on C9 equatorial; C18 on C17 equatorial	0.084
4	O8-C9-C10-C11 54°; C9-C10-C11-C12 -94°	0.129
5	O8-C9-C10-C11 -60°; C9-C10-C11-C12 89°; C1 on C2 equatorial; N3 on C2 axial; C5 on C6 equatorial; C10 on C9 equatorial; C18 on C17 equatorial	0.140